**Calculated torsional profiles (isolated molecules, the rest relaxed at each angle, atoms numbered as in the SMILES, hydrogens last, machine-learned potential, ±0.004 eV)**

Cc1ccc([C@@H](C)C#N)cc1:

C4-C5-C6-C7 angle (degrees): torsional energy (eV)
- 0: 0.058
- 30: 0.057
- 60: 0.016
- 90: 0.000
- 120: 0.024
- 150: 0.059
- 180: 0.058
- 210: 0.056
- 240: 0.016
- 270: 0.000
- 300: 0.023
- 330: 0.059

C=C(C)[C@H]1C=C[C@@H](c2cccs2)C=C1:

C6-C7-C8-C9 angle (degrees): torsional energy (eV)
- 0: 0.059
- 30: 0.031
- 60: 0.034
- 90: 0.030
- 120: 0.052
- 150: 0.088
- 180: 0.074
- 210: 0.020
- 240: 0.000
- 270: 0.013
- 300: 0.064
- 330: 0.091

C#CC[C@@H]1CCC=C[C@@H]1c1ccc(C#N)cc1:

C2-C3-C4-C5 angle (degrees): torsional energy (eV)
- 0: 0.249
- 30: 0.119
- 60: 0.092
- 90: 0.298
- 120: 0.439
- 150: 0.233
- 180: 0.000
- 210: 0.072
- 240: 0.194
- 270: 0.100
- 300: 0.032
- 330: 0.154

CSc1cc[nH]c(=O)c1:

C1-S2-C3-C4 angle (degrees): torsional energy (eV)
- 0: 0.098
- 30: 0.111
- 60: 0.148
- 90: 0.192
- 120: 0.176
- 150: 0.070
- 180: 0.000
- 210: 0.070
- 240: 0.176
- 270: 0.192
- 300: 0.148
- 330: 0.111

N#CCOc1ccccc1:

C3-O4-C5-C6 angle (degrees): torsional energy (eV)
- 0: 0.000
- 30: 0.036
- 60: 0.089
- 90: 0.092
- 120: 0.090
- 150: 0.040
- 180: 0.000
- 210: 0.040
- 240: 0.090
- 270: 0.092
- 300: 0.089
- 330: 0.036